Conformers, calculated (gas phase, atoms numbered as in the SMILES, hydrogens last, from a machine-learned potential, ±0.4 kJ/mol)

**CCO[C@H]1CCC[C@@H](S)[C@H](C)C1**

conformer	shape	relative energy (kJ/mol)
1	C1-C2-O3-C4 -179°; C2-O3-C4-C5 154°; C7-C8-S9-H26 -39°	0.0
2	C1-C2-O3-C4 -179°; C2-O3-C4-C5 81°; C7-C8-S9-H26 61°	0.1
3	C1-C2-O3-C4 -85°; C2-O3-C4-C5 155°; C7-C8-S9-H26 -63°	2.5
4	C1-C2-O3-C4 170°; C2-O3-C4-C5 64°; C7-C8-S9-H26 -166°	3.7
5	C1-C2-O3-C4 -84°; C2-O3-C4-C5 157°; C7-C8-S9-H26 177°	4.3

**CCO[C@H]1CCC[C@@H](S)[C@@H](C)C1**

conformer	shape	relative energy (kJ/mol)
1	C1-C2-O3-C4 -174°; C2-O3-C4-C5 169°; C7-C8-S9-H26 49°	0.0
2	C1-C2-O3-C4 176°; C2-O3-C4-C5 155°; C7-C8-S9-H26 -158°	2.3
3	C1-C2-O3-C4 176°; C2-O3-C4-C5 157°; C7-C8-S9-H26 -68°	3.7
4	C1-C2-O3-C4 84°; C2-O3-C4-C5 86°; C7-C8-S9-H26 50°	3.8
5	C1-C2-O3-C4 172°; C2-O3-C4-C5 64°; C7-C8-S9-H26 77°	5.3

**CCO[C@@H]1CCC[C@H](S)CCC1**

conformer	shape	relative energy (kJ/mol)
1	C1-C2-O3-C4 -176°; C2-O3-C4-C5 -155°; C7-C8-S9-H26 56°	0.0
2	C1-C2-O3-C4 -178°; C2-O3-C4-C5 -74°; C7-C8-S9-H26 -70°	1.6
3	C1-C2-O3-C4 -176°; C2-O3-C4-C5 -151°; C7-C8-S9-H26 -65°	3.5
4	C1-C2-O3-C4 -177°; C2-O3-C4-C5 -152°; C7-C8-S9-H26 -172°	3.7
5	C1-C2-O3-C4 -178°; C2-O3-C4-C5 -157°; C7-C8-S9-H26 -64°	4.3

**CCO[C@@H]1CCC[C@@H](S)CCC1**

conformer	shape	relative energy (kJ/mol)
1	C1-C2-O3-C4 -177°; C2-O3-C4-C5 -152°; C7-C8-S9-H26 -54°	0.0
2	C1-C2-O3-C4 -178°; C2-O3-C4-C5 -149°; C7-C8-S9-H26 -55°	0.4
3	C1-C2-O3-C4 83°; C2-O3-C4-C5 -143°; C7-C8-S9-H26 65°	3.2
4	C1-C2-O3-C4 -169°; C2-O3-C4-C5 -68°; C7-C8-S9-H26 -172°	5.7
5	C1-C2-O3-C4 -179°; C2-O3-C4-C5 67°; C7-C8-S9-H26 -56°	7.1